Electron affinities of radicals (calculated, isolated molecules, 298.15 K, ±3 kJ/mol)

radical: anion; electron affinity (kJ/mol)
COC(=O)n1ccnc1[NH]: COC(=O)n1ccnc1[NH-]; 194.1
COC(=O)c1sc(C([NH])(F)F)nc1S(=O)(=O)c1cncnn1: COC(=O)c1sc(C([NH-])(F)F)nc1S(=O)(=O)c1cncnn1; 329.2